Calculated isomers (gas phase, 298.15 K):

**C9H13FO (±0.9 kJ/mol)**

isomer                                   enthalpy above the lowest of these (kJ/mol)
CC(=O)[C@@H]1C[C@@H]2CC[C@H](F)[C@H]21   81.4
CC(=O)[C@@H]1C[C@@H]2CC[C@@H](F)[C@H]21  79.2
CC(=O)[C@@H]1C[C@H]2CC[C@@H](F)[C@@H]21  84.0
CC(=O)[C@@H]1C[C@@H]2CC[C@H](F)[C@@H]21  0.0

**C8H11NO2 (±2 kJ/mol)**

isomer                            enthalpy above the lowest of these (kJ/mol)
N#C[C@@H]1CCC(=O)[C@@H](CO)C1     17.7
C#C[C@@H]1CCCC[C@H]1[N+](=O)[O-]  389.8
C#CCN(C)C(=O)CC(C)=O              172.0
C#CN1CCC(C(=O)O)CC1               146.3
Nc1cccc(OCCO)c1                   44.7
CC(C)(C)c1cc(C=O)on1              150.4
CCc1ccc(OC(C)=O)[nH]1             0.0
C=C(C)c1cc(CCO)on1                184.0

**C15H20FN3O3 (±1.3 kJ/mol)**

isomer                                       enthalpy above the lowest of these (kJ/mol)
CCC(C)(C)c1cc(/C=N\OC(=O)N[C@@H]2CCO2)cnc1F  0.0
CCC(C)(C)c1cc(/C=N/OC(=O)N[C@@H]2CCO2)cnc1F  3.3

**C6H12NO6P (±1 kJ/mol)**

isomer                                enthalpy above the lowest of these (kJ/mol)
CC(=O)N[C@@H]1CO[C@@H](OP(=O)(O)O)C1  19.0
CC(=O)N[C@@H]1CO[C@H](OP(=O)(O)O)C1   0.0